**Computed conformers of N#C[C@@H]1C(=O)NC(=O)[C@@H]1C(=O)O (gas phase, atoms numbered as in the SMILES, hydrogens last, ±0.1 kcal/mol)**

conformer: shape, energy above the lowest (kcal/mol)
1: C7-C9-C10-O11 126°; C9-C10-O12-H16 -177°, 0.00
2: C7-C9-C10-O11 -51°; C9-C10-O12-H16 178°, 0.00
3: C7-C9-C10-O11 -157°; C9-C10-O12-H16 -8°; hydrogen bond O12-H···O8 1.85 Å, 0.99